Tautomeric equilibria (computed, isolated molecules, 298.15 K, machine-learned potential, ±2 kJ/mol)

tautomer A: tautomer B | ΔH (A to B) (kJ/mol) | ΔG (A to B) (kJ/mol) | B at equilibrium (%)
COC(=O)C(N)C(=O)NCN(C)C: COC(O)C(=N)C(=O)NCN(C)C | 85.9 | 86.6 | <1
COC(=O)C(N)C(=O)NCN(C)C: COC(O)C(=N)C(O)=NCN(C)C | 130.4 | 132.8 | <1
COC(=O)C(N)C(=O)NCN(C)C: COC(O)=C(N)C(=O)NCN(C)C | 39.8 | 41.7 | <1
COC(=O)C(N)C(=O)NCN(C)C: COC(=O)C(N)C(O)=NCN(C)C | 51.3 | 52.5 | <1
COC(=O)C(N)C(=O)NCNC(C)=O: COC(O)C(=N)C(O)=NCNC(C)=O | 130.2 | 135.4 | <1
COC(=O)C(N)C(=O)NCNC(C)=O: COC(=O)C(N)=C(O)NCN=C(C)O | 87.5 | 93.2 | <1
COC(=O)C(N)C(=O)NCNC(C)=O: COC(O)=C(N)C(O)=NCN=C(C)O | 154.0 | 161.5 | <1
COC(=O)C(N)C(=O)NCNC(C)=O: C=C(O)NCNC(=O)C(=N)C(O)OC | 194.7 | 199.8 | <1